# Bond dissociation enthalpy by substituent, calculated (isolated molecules, 298.15 K, from a machine-learned potential, ±0.02 eV)

substituent: molecule; product; bond dissociation enthalpy (eV)
- methyl: COCc1ccc(C)cc1; COCc1c[c]c(C)cc1 + [H]; 4.873
- H: methoxymethylbenzene (COCc1ccccc1); COCc1c[c]ccc1 + [H]; 4.879
- methoxy: COCc1ccc(OC)cc1; COCc1c[c]c(OC)cc1 + [H]; 4.880
- amino: COCc1ccc(N)cc1; COCc1c[c]c(N)cc1 + [H]; 4.900
- formyl: COCc1ccc(C=O)cc1; COCc1c[c]c(C=O)cc1 + [H]; 4.907
- trifluoromethoxy: COCc1ccc(OC(F)(F)F)cc1; COCc1c[c]c(OC(F)(F)F)cc1 + [H]; 4.931
- cyano: COCc1ccc(C#N)cc1; COCc1c[c]c(C#N)cc1 + [H]; 4.955